## Reaction energies, computed (isolated molecules, 298.15 K, from a machine-learned potential, ±3 kJ/mol)

{"reaction": "Clc1ccc(PC(Cl)c2ccc(Cl)cc2)cc1 + Cl = Clc1ccc(CPc2ccc(Cl)cc2)cc1 + ClCl", "delta_h_kj_per_mol": 113}
{"reaction": "O=[N+]([O-])c1cc(Cl)ccc1PCc1ccc(Cl)cc1 + O = Clc1ccc(CPc2ccc(Cl)cc2)cc1 + O[N+](=O)[O-]", "delta_h_kj_per_mol": 108}
{"reaction": "Clc1ccc(PCc2ccc(Cl)c(Cl)c2)cc1 + Cl = Clc1ccc(CPc2ccc(Cl)cc2)cc1 + ClCl", "delta_h_kj_per_mol": 116}
{"reaction": "Clc1ccc(CPc2ccc(Cl)cc2Cl)cc1 + Cl = Clc1ccc(CPc2ccc(Cl)cc2)cc1 + ClCl", "delta_h_kj_per_mol": 123}
{"reaction": "CCPC(F)(F)F + FC(F)F = FC(F)(F)CPC(F)(F)F + C", "delta_h_kj_per_mol": -28}
{"reaction": "CC(F)(F)F + CPC(F)(F)F = FC(F)(F)CPC(F)(F)F + C", "delta_h_kj_per_mol": 12}
{"reaction": "FC(F)(F)PC(Cl)C(F)(F)F + Cl = FC(F)(F)CPC(F)(F)F + ClCl", "delta_h_kj_per_mol": 88}
{"reaction": "FC(F)(F)OC(P)Cl + Cl = FC(F)(F)OCP + ClCl", "delta_h_kj_per_mol": 109}
{"reaction": "FC(F)(F)OC(Cl)PCl + Cl = FC(F)(F)OCPCl + ClCl", "delta_h_kj_per_mol": 115}